Bond strengths, calculated (isolated molecules, 298.15 K, machine-learned potential, ±0.5 kcal/mol)

**CC=C(C)CC**

| bond | radicals formed | bond dissociation enthalpy (kcal/mol) |
| --- | --- | --- |
| C-H | C[C]=C(C)CC + hydrogen atom ([H]) | 107.6 |
| C-H | [CH2]CC(C)=CC + hydrogen atom ([H]) | 101.1 |
| C-C | methyl radical ([CH3]) + [CH]=C(C)CC | 100.3 |
| C-C | CC=[C]CC + methyl radical ([CH3]) | 97.9 |
| C-C | C[C]=CC + ethyl radical ([CH2]C) | 96.6 |
| C-H | [CH2]C(=CC)CC + hydrogen atom ([H]) | 87.3 |
| C-H | [CH2]C=C(C)CC + hydrogen atom ([H]) | 85.7 |
| C-H | C[CH]C(C)=CC + hydrogen atom ([H]) | 85.3 |
| C-C | [CH2]C(C)=CC + methyl radical ([CH3]) | 74.8 |

**CN(C)C1CN(C2CC2)CCO1**

| bond | radicals formed | bond dissociation enthalpy (kcal/mol) |
| --- | --- | --- |
| C-H | CN(C)C1CN(C2[CH]C2)CCO1 + hydrogen atom ([H]) | 109.5 |
| C-H | CN(C)C1CN([C]2CC2)CCO1 + hydrogen atom ([H]) | 99.8 |
| C-H | CN(C)C1CN(C2CC2)C[CH]O1 + hydrogen atom ([H]) | 96.8 |
| C-H | [CH2]N(C)C1CN(C2CC2)CCO1 + hydrogen atom ([H]) | 94.5 |
| C-H | CN(C)[C]1CN(C2CC2)CCO1 + hydrogen atom ([H]) | 94.2 |
| C-H | CN(C)C1CN(C2CC2)[CH]CO1 + hydrogen atom ([H]) | 93.6 |
| C-H | CN(C)C1[CH]N(C2CC2)CCO1 + hydrogen atom ([H]) | 92.3 |
| C-N | CN(C)C1C[N]CCO1 + [CH]1CC1 | 91.4 |
| C-N | C[N]C + [CH]1CN(C2CC2)CCO1 | 81.6 |
| C-N | methyl radical ([CH3]) + C[N]C1CN(C2CC2)CCO1 | 79.4 |